Distorted molecules, computed positions (pm), displacements from the relaxed shape (pm), forces (nN, ±0.014) and work on the way back, half of force times distance (zJ). Atoms in the order of the SMILES, hydrogens last

# N#C/C=C\[C@H](C=O)c1ccco1

atom x y z dx dy dz Fx Fy Fz work
N1 -174.6 -130.9 -316.4 1.9 -0.7 1.3 0.095 -0.109 -0.230 0
C2 -210.2 -75.0 -221.5 -0.3 0.4 -0.3 -0.601 0.716 1.334 0
C3 -253.0 -5.4 -100.4 -4.0 2.6 0.9 3.182 -1.712 0.216 8
C4 -171.7 -9.9 9.6 0.9 -0.8 1.3 -3.503 1.817 -1.010 3
C5 -42.5 -77.7 19.3 -2.3 0.9 1.6 1.567 -3.586 -2.703 6
C6 -32.2 -166.1 141.9 1.2 2.2 1.3 0.020 -0.056 -1.008 1
O7 -122.0 -179.1 218.8 2.3 3.8 0.7 -1.281 -0.328 1.538 2
C8 70.9 14.6 23.1 -2.8 -2.9 2.7 3.241 2.462 -1.876 11
C9 176.0 42.1 -63.5 -1.4 0.5 0.1 -1.675 -0.287 1.860 -1
C10 252.7 148.4 -5.8 0.2 0.0 -1.0 -1.549 -1.321 0.498 0
C11 192.9 178.2 110.6 4.3 -2.2 0.4 -2.811 -0.595 0.917 5
O12 76.9 99.2 129.4 -2.2 -2.3 1.7 2.289 1.121 -0.105 4
H13 -346.3 45.6 -108.3 -3.1 0.9 -4.7 -0.522 0.513 0.490 0
H14 -203.1 45.7 98.9 3.4 2.4 2.3 0.128 -0.514 -0.667 1
H15 -22.4 -148.8 -71.7 2.1 -6.0 -2.3 -0.726 1.997 2.322 9
H16 62.4 -219.6 154.0 -0.9 0.2 -0.3 0.549 -0.051 -0.015 0
H17 195.8 -6.8 -155.0 -1.0 3.0 1.2 0.090 -0.668 -1.083 2
H18 338.6 194.8 -44.1 -3.1 0.1 -1.1 1.338 0.618 -0.666 2
H19 206.7 253.7 185.3 -0.3 0.9 -2.0 0.167 -0.017 0.191 0

Sum of the work: 53 zJ. Energy above the relaxed shape: 54 zJ

# C=CC[C@H](/C=C/Oc1ccccc1)OC=C

atom x y z dx dy dz Fx Fy Fz work
C1 -161.3 207.2 -493.2 0.0 0.0 0.0 -0.031 0.003 -0.050 0
C2 -75.4 140.6 -416.3 0.0 0.0 0.0 -0.006 -0.071 0.044 0
C3 -49.3 173.0 -272.6 0.0 0.0 0.0 0.001 0.115 0.032 0
C4 -82.0 56.7 -179.3 0.0 0.0 0.0 0.828 -1.128 -1.467 0
C5 -65.2 90.5 -39.0 7.5 -6.8 -3.6 -8.097 6.346 1.128 54
C6 24.2 56.5 45.6 0.0 0.0 0.0 4.436 -2.468 2.175 0
O7 34.5 104.7 173.3 0.0 0.0 0.0 -0.393 0.215 -0.278 0
C8 82.6 17.5 268.0 0.0 0.0 0.0 -0.035 -0.056 -0.058 0
C9 73.0 -120.6 255.0 0.0 0.0 0.0 0.014 0.014 0.040 0
C10 122.6 -201.4 357.2 0.0 0.0 0.0 -0.036 -0.034 -0.073 0
C11 179.5 -145.6 470.7 0.0 0.0 0.0 0.032 0.039 0.058 0
C12 186.8 -6.9 482.7 0.0 0.0 0.0 -0.029 -0.011 -0.055 0
C13 138.7 74.9 381.6 0.0 0.0 0.0 0.024 -0.011 0.012 0
O14 9.4 -47.5 -212.6 0.0 0.0 0.0 0.206 -0.535 -0.750 0
C15 -24.3 -174.4 -178.5 0.0 0.0 0.0 -0.017 0.090 -0.042 0
C16 -128.4 -215.6 -106.1 0.0 0.0 0.0 0.040 -0.008 -0.030 0
H17 -177.7 179.7 -596.4 0.0 0.0 0.0 0.018 0.016 0.037 0
H18 -217.4 291.5 -454.8 0.0 0.0 0.0 -0.002 -0.002 0.004 0
H19 -20.6 56.6 -457.4 0.0 0.0 0.0 -0.001 0.016 0.013 0
H20 55.9 197.9 -257.1 0.0 0.0 0.0 -0.006 -0.003 0.005 0
H21 -108.5 259.6 -242.5 0.0 0.0 0.0 -0.005 0.001 0.011 0
H22 -183.5 21.6 -200.9 0.0 0.0 0.0 -0.029 0.069 0.208 0
H23 -148.0 165.7 1.8 0.0 0.0 0.0 2.760 -2.495 -1.381 0
H24 101.4 -12.8 15.0 0.0 0.0 0.0 0.352 -0.113 0.367 0
H25 26.4 -164.5 167.9 0.0 0.0 0.0 0.006 0.002 0.001 0
H26 115.6 -308.9 347.4 0.0 0.0 0.0 -0.005 0.015 0.003 0
H27 217.4 -209.0 549.5 0.0 0.0 0.0 -0.005 -0.001 -0.009 0
H28 230.7 37.6 570.8 0.0 0.0 0.0 0.008 0.010 0.020 0
H29 144.0 182.6 388.6 0.0 0.0 0.0 -0.002 0.005 -0.003 0
H30 47.7 -243.8 -219.4 0.0 0.0 0.0 0.017 -0.017 0.008 0
H31 -200.2 -148.6 -61.7 0.0 0.0 0.0 -0.034 0.011 0.014 0
H32 -140.9 -321.6 -91.0 0.0 0.0 0.0 -0.008 -0.018 0.011 0

Sum of the work: 54 zJ. Energy above the relaxed shape: 58 zJ

# C[Si](C)(C)[C@H](Cl)COC(F)(F)F

atom x y z dx dy dz Fx Fy Fz work
C1 -54.2 93.7 185.1 -1.4 9.0 4.7 -8.961 -2.303 -5.604 17
Si2 -6.9 113.3 1.6 -9.5 -4.8 -3.6 5.371 1.532 4.288 37
C3 100.9 276.9 -8.0 8.5 -4.1 -2.4 -2.299 -2.130 6.958 14
C4 -134.9 105.8 -116.8 5.8 -8.1 -3.8 -7.069 3.850 4.486 45
C5 114.3 -31.0 -32.7 -17.2 -14.9 4.4 9.546 12.754 -0.769 179
Cl6 165.3 4.9 -205.0 -5.9 12.4 7.4 -0.503 -0.825 -1.130 8
C7 100.4 -161.5 -4.5 4.5 -4.2 -6.0 -9.295 -2.901 9.568 44
O8 -45.5 -186.4 -59.6 -9.6 -1.0 -10.8 2.293 1.713 1.807 22
C9 -87.3 -299.0 -18.0 -6.3 9.9 6.0 -2.659 -7.860 -7.490 53
F10 -221.5 -326.3 -75.3 -18.9 -6.7 -0.9 5.377 1.498 2.931 57
F11 -3.2 -403.6 -78.5 1.0 0.2 -0.2 -2.472 2.268 1.447 1
F12 -86.3 -331.1 105.8 1.1 4.3 -1.4 -0.919 0.651 2.444 1
H13 26.3 93.5 240.8 -5.2 12.0 -8.8 6.577 0.502 4.775 35
H14 -125.8 177.4 211.4 -5.7 14.0 -3.0 1.143 -1.935 0.068 17
H15 -102.8 -14.4 198.4 3.6 -4.4 10.9 0.942 3.833 -0.254 8
H16 188.0 280.3 67.0 10.7 -4.2 4.3 -2.073 -0.298 -1.848 14
H17 29.8 356.5 21.7 4.2 -6.9 1.7 0.325 -0.423 0.570 -3
H18 129.3 309.7 -98.2 -0.2 11.4 8.5 2.288 1.005 -5.606 18
H19 -204.6 201.9 -97.3 2.3 3.1 -2.9 2.348 -3.079 -0.735 1
H20 -94.3 117.6 -209.0 11.8 -2.4 7.1 0.947 -0.652 -4.823 11
H21 -198.1 21.8 -86.5 0.3 -0.3 15.5 0.172 -0.204 -1.696 13
H22 236.9 9.4 9.4 12.5 1.1 -5.2 -6.066 -2.153 -0.424 38
H23 158.8 -229.9 -43.6 -7.4 -0.6 -3.4 4.446 -5.329 -3.217 9
H24 90.9 -175.9 122.1 -3.8 -10.4 11.7 0.539 0.485 -5.750 37

Sum of the work: 676 zJ. Energy above the relaxed shape: 722 zJ

# COCC(O)(COC)OC

atom x y z dx dy dz Fx Fy Fz work
C1 -96.1 350.0 38.3 -0.7 4.9 -1.0 0.903 -3.947 0.037 10
O2 -124.8 208.4 29.9 1.2 0.6 -1.9 0.675 0.078 0.068 0
C3 -5.3 127.9 26.9 4.4 -0.5 -0.2 -1.506 0.397 2.205 4
C4 -52.1 -17.8 16.0 2.4 -1.2 -0.1 0.088 -0.373 -0.528 0
O5 -154.0 -46.3 105.0 3.8 -3.2 -2.0 -2.333 2.245 0.878 9
C6 55.6 -116.7 53.7 -1.4 -4.4 -1.4 2.515 4.902 1.795 14
O7 164.1 -91.7 -31.2 -0.9 3.7 2.0 2.294 -2.396 -0.525 6
C8 273.1 -184.7 -1.8 2.1 -2.4 -0.4 -1.150 1.430 -0.327 3
O9 -94.8 -32.8 -116.1 1.8 -0.6 0.7 -0.693 -1.224 -0.895 1
C10 -137.6 -167.6 -151.1 -1.3 -4.3 1.2 2.477 1.049 1.416 3
H11 -38.8 376.6 -47.7 1.6 -1.1 1.7 0.380 0.881 -1.147 1
H12 -189.5 398.0 44.6 0.1 -1.1 -0.4 -1.461 1.122 -0.011 1
H13 -36.1 365.0 125.5 -0.6 -2.3 -2.6 0.483 0.726 1.125 2
H14 54.4 154.4 -57.5 2.2 0.6 1.6 0.850 0.162 -0.807 0
H15 50.7 141.8 123.5 2.0 0.0 4.6 -0.513 -0.148 -1.318 4
H16 -212.7 34.1 103.7 2.7 0.0 -0.8 1.130 -1.767 0.082 -1
H17 22.3 -215.1 52.5 2.8 0.0 0.0 -1.082 -2.994 -0.231 2
H18 88.1 -88.6 157.1 1.3 1.9 -1.1 -0.699 -0.831 -0.690 1
H19 309.1 -166.2 99.3 0.2 -2.9 -0.2 0.059 0.032 0.234 0
H20 355.1 -163.6 -71.9 4.7 1.1 1.5 -0.787 -0.344 0.215 2
H21 238.5 -289.3 -6.4 -0.8 -2.4 1.2 0.199 0.561 -0.405 1
H22 -45.9 -230.2 -165.6 3.5 -2.1 1.0 -1.395 0.487 0.154 3
H23 -203.2 -208.6 -73.9 -0.5 -2.3 3.4 0.227 0.040 -0.261 1
H24 -189.0 -156.1 -243.4 0.5 -1.4 3.2 -0.655 -0.088 -1.063 2

Sum of the work: 65 zJ. Energy above the relaxed shape: 65 zJ